**Geometry (computed, gas phase, Å, at the energy minimum)**

NS(=O)(=O)[C@@H]1c2cccnc2CC[C@@H](C=O)[C@@H]1OC(F)(F)F, C12H13F3N2O4S

Rotational constants (GHz): 0.382, 0.225, 0.196

35
NS(=O)(=O)[C@@H]1c2cccnc2CC[C@@H](C=O)[C@@H]1OC(F)(F)F C12H13F3N2O4S
N 0.824 -1.617 2.759
C -0.145 -0.001 0.833
H 1.758 -1.935 2.545
H -1.556 -1.127 -2.883
H 0.163 0.781 -2.580
N -3.035 0.255 -1.631
H 3.216 -0.468 -2.554
C 2.664 0.222 -1.892
C -1.855 -0.088 -1.100
C -2.335 1.156 0.890
F 1.791 1.588 2.456
F 3.653 0.498 2.485
C -1.455 0.352 0.170
C -0.986 -0.945 -1.975
S -0.188 -1.699 1.473
O 3.008 1.371 -1.775
H -0.104 0.571 1.757
H -2.061 1.497 1.880
O -1.492 -1.901 2.017
C -3.859 1.028 -0.923
H -4.257 2.128 0.881
C 1.423 -0.363 -1.250
H 0.410 -2.077 3.557
H -0.792 -1.908 -1.500
O 0.343 -2.587 0.485
H 1.606 -1.415 -1.032
H 1.105 1.437 -0.135
C 2.741 1.034 1.689
C 0.336 -0.269 -2.328
C 1.128 0.361 0.053
O 2.269 0.056 0.898
C -3.557 1.506 0.343
H -4.800 1.273 -1.397
F 3.302 2.027 1.010
H 0.738 -0.742 -3.227

NS(=O)(=O)[C@@H]1c2cccnc2CC[C@@H](C=O)[C@H]1OC(F)(F)F, C12H13F3N2O4S

Rotational constants (GHz): 0.320, 0.231, 0.217

35
NS(=O)(=O)[C@@H]1c2cccnc2CC[C@@H](C=O)[C@H]1OC(F)(F)F C12H13F3N2O4S
S 1.046 0.421 -2.146
H -2.339 -2.617 -1.731
C 1.982 1.598 2.849
O -2.039 -0.181 0.336
H 0.234 3.007 0.349
F -3.900 -0.342 -0.874
C 0.680 0.921 0.551
F -3.902 0.637 1.046
C -1.107 -0.481 -0.728
C -3.182 0.411 -0.034
N 1.950 0.315 2.489
O 2.068 -0.524 -1.829
H 2.723 1.879 -2.055
O -2.080 -3.784 -0.118
C 1.380 2.610 2.119
H 0.117 -2.104 -1.296
H -1.631 -0.433 -1.684
C 1.315 -0.037 1.362
C -0.052 0.632 -0.734
C 0.721 2.254 0.955
N 1.735 1.901 -2.260
H 2.510 1.817 3.768
C -1.778 -2.843 -0.805
H 1.421 3.636 2.452
H 1.991 -1.689 0.200
H 1.514 2.344 -3.140
H 1.840 -1.967 1.929
C -0.002 -2.178 0.851
H -0.702 -1.890 1.636
H -0.588 1.540 -1.012
C -0.622 -1.905 -0.509
F -2.977 1.581 -0.658
C 1.354 -1.513 1.068
H 0.122 -3.257 0.935
O 0.199 0.243 -3.284